Proton affinities, calculated (isolated molecules, 298.15 K, ±0.6 kcal/mol)

FC(F)(F)O[SiH2]Cc1ccc(C(F)(F)F)cc1

{"ion_formed": "FC(F)(F)[OH+][SiH2]Cc1ccc(C(F)(F)F)cc1", "atom": "O", "proton_affinity_kcal_per_mol": 171.1}

C#CC(C)(C)CC(N)=O

{"ion_formed": "C#CC(C)(C)CC(N)=[OH+]", "atom": "O", "proton_affinity_kcal_per_mol": 211.0}